Distorted molecules, computed positions (bohr), relaxed positions (bohr), forces (hartree/bohr, ±0.00018) and work on the way back, half of force times distance (hartree). Atoms in the order of the SMILES, hydrogens last

# CC#C/C(O)=C/C(=O)CC(C)=O

atom x y z x0 y0 z0 Fx Fy Fz work
C1 -4.105 2.891 -8.180 -4.052 2.917 -8.178 0.0261 0.0042 -0.0031 0.0007
C2 -2.448 1.770 -6.277 -2.453 1.752 -6.265 0.0303 -0.0252 0.0314 0.0003
C3 -1.050 0.733 -4.718 -1.118 0.785 -4.688 -0.0399 0.0299 -0.0352 0.0016
C4 0.466 -0.333 -2.786 0.448 -0.350 -2.811 0.0010 -0.0016 -0.0084 0.0001
O5 2.800 -0.863 -3.556 2.791 -0.847 -3.542 -0.0119 0.0093 -0.0138 0.0000
C6 -0.420 -0.823 -0.419 -0.428 -0.879 -0.439 0.0106 -0.0083 0.0013 0.0002
C7 1.247 -2.026 1.405 1.216 -2.025 1.398 -0.0207 0.0152 -0.0007 0.0003
O8 3.461 -2.507 0.924 3.454 -2.539 0.941 0.0109 -0.0065 0.0025 0.0001
C9 0.138 -2.478 4.008 0.156 -2.526 4.007 0.0283 -0.0315 0.0154 0.0010
C10 0.400 -0.133 5.622 0.387 -0.115 5.568 -0.0247 0.0121 -0.0185 0.0008
C11 2.916 0.441 6.621 2.953 0.430 6.652 0.0236 -0.0028 0.0117 0.0006
O12 -1.392 1.293 5.866 -1.412 1.266 5.862 0.0059 -0.0071 0.0033 0.0000
H13 -5.241 1.469 -9.040 -5.292 1.512 -9.024 -0.0122 -0.0096 -0.0036 0.0001
H14 -5.222 4.336 -7.316 -5.215 4.393 -7.348 -0.0103 0.0075 0.0025 0.0001
H15 -2.968 3.743 -9.697 -2.901 3.747 -9.666 -0.0029 -0.0011 0.0060 0.0000
H16 3.579 -1.622 -2.113 3.634 -1.606 -2.049 0.0180 -0.0112 0.0195 0.0010
H17 -2.350 -0.419 0.035 -2.348 -0.415 0.048 -0.0036 0.0022 0.0019 0.0000
H18 1.276 -4.065 4.898 1.264 -4.037 4.854 -0.0125 0.0182 -0.0108 0.0006
H19 -1.804 -3.054 3.912 -1.831 -3.031 3.900 -0.0097 0.0013 -0.0020 0.0002
H20 3.356 -0.920 8.132 3.330 -0.912 8.172 -0.0011 0.0053 -0.0017 0.0000
H21 2.960 2.361 7.346 3.017 2.341 7.390 0.0011 -0.0017 0.0010 0.0001
H22 4.407 0.153 5.203 4.406 0.142 5.219 -0.0063 0.0014 0.0012 0.0000

Sum of the work: 0.0079 hartree. Energy above the relaxed shape: 0.0080 hartree

# COCNC(=O)[C@H](N)C(F)F

atom x y z x0 y0 z0 Fx Fy Fz work
C1 3.984 3.474 -0.560 3.984 3.474 -0.560 0.0089 0.0303 -0.0195 0.0000
O2 5.224 1.105 -0.711 5.224 1.105 -0.711 -0.0256 0.0453 -0.0042 0.0000
C3 3.833 -0.197 0.978 4.216 -0.679 0.961 0.1361 -0.1742 -0.0297 0.0683
N4 1.718 -1.508 0.268 1.718 -1.508 0.268 -0.0553 0.0262 0.0030 0.0000
C5 -0.389 -0.642 1.408 -0.389 -0.642 1.408 -0.0256 -0.0063 -0.0041 0.0000
O6 -0.424 0.821 3.189 -0.424 0.821 3.189 -0.0001 0.0002 -0.0025 0.0000
C7 -2.862 -1.694 0.338 -2.862 -1.694 0.338 -0.0013 -0.0010 0.0038 0.0000
N8 -2.533 -2.932 -2.087 -2.533 -2.932 -2.087 0.0010 0.0001 0.0000 0.0000
C9 -4.787 0.432 0.287 -4.787 0.432 0.287 -0.0003 -0.0007 -0.0001 0.0000
F10 -4.149 2.090 -1.580 -4.149 2.090 -1.580 0.0000 0.0000 -0.0001 0.0000
F11 -7.091 -0.523 -0.328 -7.091 -0.523 -0.328 0.0003 0.0003 -0.0001 0.0000
H12 2.023 3.344 -1.189 2.023 3.344 -1.189 0.0002 0.0000 -0.0006 0.0000
H13 5.004 4.756 -1.792 5.004 4.756 -1.792 -0.0018 0.0045 -0.0007 0.0000
H14 4.009 4.195 1.374 4.009 4.195 1.374 0.0010 -0.0002 -0.0009 0.0000
H15 4.089 0.080 2.873 4.089 0.080 2.873 -0.0094 0.0295 0.0444 0.0000
H16 5.495 -2.284 0.908 5.495 -2.284 0.908 -0.0359 0.0444 0.0125 0.0000
H17 1.453 -2.681 -1.210 1.453 -2.681 -1.210 0.0082 0.0019 -0.0014 0.0000
H18 -3.530 -3.076 1.713 -3.530 -3.076 1.713 -0.0010 -0.0004 -0.0003 0.0000
H19 -2.528 -1.628 -3.489 -2.528 -1.628 -3.489 -0.0001 -0.0002 0.0002 0.0000
H20 -3.996 -4.111 -2.430 -3.996 -4.111 -2.430 0.0008 0.0002 0.0000 0.0000
H21 -4.924 1.461 2.055 -4.924 1.461 2.055 -0.0001 0.0001 0.0001 0.0000

Sum of the work: 0.0683 hartree. Energy above the relaxed shape: 0.0863 hartree